Calculated conformers (isolated molecules, atoms numbered as in the SMILES, hydrogens last, from a machine-learned potential, ±0.4 kJ/mol)

**C=C[C@@H](OC/C=C\C1CCC1)B(O)O**

{"conformer": "1", "shape": "C1-C2-C3-O4 132°; C2-C3-O4-C5 -73°; C3-O4-C5-C6 -76°; O4-C5-C6-C7 112°; C6-C7-C8-C9 -135°; hydrogen bond O14-H···O4 2.08 Å", "delta_e_kj_per_mol": 0.00}
{"conformer": "2", "shape": "C1-C2-C3-O4 137°; C2-C3-O4-C5 -72°; C3-O4-C5-C6 -76°; O4-C5-C6-C7 112°; C6-C7-C8-C9 -134°; hydrogen bond O14-H···O4 2.13 Å", "delta_e_kj_per_mol": 3.42}
{"conformer": "3", "shape": "C1-C2-C3-O4 -11°; C2-C3-O4-C5 -80°; C3-O4-C5-C6 179°; O4-C5-C6-C7 72°; C6-C7-C8-C9 138°; hydrogen bond O14-H···O4 2.08 Å", "delta_e_kj_per_mol": 3.69}

**C[Si](C)(C)/N=C/C=C/C(=O)O**

{"conformer": "1", "shape": "C1-Si2-N5-C6 -60°; N5-C6-C7-C8 180°; C7-C8-C9-O10 0°; C8-C9-O11-H24 -180°", "delta_e_kj_per_mol": 0.00}
{"conformer": "2", "shape": "C1-Si2-N5-C6 -180°; N5-C6-C7-C8 -180°; C7-C8-C9-O10 -180°; C8-C9-O11-H24 -180°", "delta_e_kj_per_mol": 0.15}
{"conformer": "3", "shape": "C1-Si2-N5-C6 -180°; N5-C6-C7-C8 0°; C7-C8-C9-O10 0°; C8-C9-O11-H24 180°", "delta_e_kj_per_mol": 7.20}
{"conformer": "4", "shape": "C1-Si2-N5-C6 2°; N5-C6-C7-C8 -179°; C7-C8-C9-O10 -166°; C8-C9-O11-H24 5°", "delta_e_kj_per_mol": 17.18}
{"conformer": "5", "shape": "C1-Si2-N5-C6 62°; N5-C6-C7-C8 179°; C7-C8-C9-O10 -1°; C8-C9-O11-H24 0°", "delta_e_kj_per_mol": 23.66}

**C[Si](C)(C)/N=C\C=C/C(=O)O**

{"conformer": "1", "shape": "C1-Si2-N5-C6 61°; N5-C6-C7-C8 180°; C7-C8-C9-O10 2°; C8-C9-O11-H24 180°", "delta_e_kj_per_mol": 0.00}
{"conformer": "2", "shape": "C1-Si2-N5-C6 -62°; N5-C6-C7-C8 177°; C7-C8-C9-O10 -179°; C8-C9-O11-H24 -180°", "delta_e_kj_per_mol": 4.30}

**C[Si](C)(C)/N=C\C=C\C(=O)O**

{"conformer": "1", "shape": "C1-Si2-N5-C6 -61°; N5-C6-C7-C8 180°; C7-C8-C9-O10 0°; C8-C9-O11-H24 180°", "delta_e_kj_per_mol": 0.00}
{"conformer": "2", "shape": "C1-Si2-N5-C6 -61°; N5-C6-C7-C8 -180°; C7-C8-C9-O10 -180°; C8-C9-O11-H24 -180°", "delta_e_kj_per_mol": 1.40}
{"conformer": "3", "shape": "C1-Si2-N5-C6 -58°; N5-C6-C7-C8 180°; C7-C8-C9-O10 -180°; C8-C9-O11-H24 -180°", "delta_e_kj_per_mol": 1.49}
{"conformer": "4", "shape": "C1-Si2-N5-C6 141°; N5-C6-C7-C8 42°; C7-C8-C9-O10 -2°; C8-C9-O11-H24 -180°", "delta_e_kj_per_mol": 13.67}
{"conformer": "5", "shape": "C1-Si2-N5-C6 180°; N5-C6-C7-C8 -180°; C7-C8-C9-O10 0°; C8-C9-O11-H24 0°", "delta_e_kj_per_mol": 23.08}

**C=C[C@@H](S)OC(C)=O**

{"conformer": "1", "shape": "C1-C2-C3-S4 -117°; C2-C3-S4-H13 -162°; C2-C3-O5-C6 163°; C3-O5-C6-C7 178°", "delta_e_kj_per_mol": 0.00}
{"conformer": "2", "shape": "C1-C2-C3-S4 115°; C2-C3-S4-H13 -170°; C2-C3-O5-C6 164°; C3-O5-C6-C7 179°", "delta_e_kj_per_mol": 2.58}
{"conformer": "3", "shape": "C1-C2-C3-S4 21°; C2-C3-S4-H13 -162°; C2-C3-O5-C6 161°; C3-O5-C6-C7 177°", "delta_e_kj_per_mol": 3.84}
{"conformer": "4", "shape": "C1-C2-C3-S4 -117°; C2-C3-S4-H13 49°; C2-C3-O5-C6 96°; C3-O5-C6-C7 -179°", "delta_e_kj_per_mol": 6.88}
{"conformer": "5", "shape": "C1-C2-C3-S4 128°; C2-C3-S4-H13 -172°; C2-C3-O5-C6 88°; C3-O5-C6-C7 -177°", "delta_e_kj_per_mol": 10.92}

**O=C(O)[C@@H](O)C(=O)COc1ccccc1**

{"conformer": "1", "shape": "O1-C2-O3-H16 179°; O1-C2-C4-O5 -175°; C2-C4-O5-H18 112°; C2-C4-C6-O7 -110°; C4-C6-C8-O9 36°; hydrogen bond O3-H···O5 1.91 Å; hydrogen bond O5-H···O7 1.98 Å", "delta_e_kj_per_mol": 0.00}
{"conformer": "2", "shape": "O1-C2-O3-H16 179°; O1-C2-C4-O5 -176°; C2-C4-O5-H18 114°; C2-C4-C6-O7 -113°; C4-C6-C8-O9 40°; hydrogen bond O3-H···O5 1.91 Å; hydrogen bond O5-H···O7 1.98 Å", "delta_e_kj_per_mol": 1.38}
{"conformer": "3", "shape": "O1-C2-O3-H16 -5°; O1-C2-C4-O5 1°; C2-C4-O5-H18 6°; C2-C4-C6-O7 103°; C4-C6-C8-O9 46°; hydrogen bond O5-H···O1 2.05 Å", "delta_e_kj_per_mol": 6.18}
{"conformer": "4", "shape": "O1-C2-O3-H16 -170°; O1-C2-C4-O5 10°; C2-C4-O5-H18 -9°; C2-C4-C6-O7 52°; C4-C6-C8-O9 -177°; hydrogen bond O3-H···O7 1.85 Å; hydrogen bond O5-H···O1 2.01 Å", "delta_e_kj_per_mol": 6.71}
{"conformer": "5", "shape": "O1-C2-O3-H16 -1°; O1-C2-C4-O5 9°; C2-C4-O5-H18 0°; C2-C4-C6-O7 110°; C4-C6-C8-O9 39°; hydrogen bond O5-H···O1 2.07 Å", "delta_e_kj_per_mol": 8.46}